# Deprotonation enthalpies, computed (gas phase, 298.15 K, from a machine-learned potential, ±0.7 kcal/mol)

## C[Si](C)(C)CC(=O)c1n[nH]c(NCSC2CCCCC2)n1

ion formed,atom,deprotonation enthalpy (kcal/mol)
C[Si](C)(C)CC(=O)c1n[n-]c(NCSC2CCCCC2)n1,N,325.6
C[Si](C)(C)CC(=O)c1n[nH]c([N-]CSC2CCCCC2)n1,N,338.0
C[Si](C)(C)[CH-]C(=O)c1n[nH]c(NCSC2CCCCC2)n1,C,359.0

## C[Si](C)(C)CC(C(=O)c1cnncn1)c1ccccc1

ion formed,atom,deprotonation enthalpy (kcal/mol)
C[Si](C)(C)C[C-](C(=O)c1cnncn1)c1ccccc1,C,338.7

## C[Si](C)(C)CN(O)c1cc(NOC(=O)O)[nH]n1

ion formed,atom,deprotonation enthalpy (kcal/mol)
C[Si](C)(C)CN(O)c1cc(NOC(=O)[O-])[nH]n1,O,318.2
C[Si](C)(C)CN(O)c1cc([N-]OC(=O)O)[nH]n1,N,328.0
C[Si](C)(C)CN(O)c1cc(NOC(=O)O)[n-]n1,N,333.6